**Proton affinities, computed (isolated molecules, 298.15 K, machine-learned potential, ±0.4 kcal/mol)**

**OCC(O)CB(O)O**

ion formed: atom, proton affinity (kcal/mol)
- OCC([OH2+])CB(O)O: O, 205.2
- OB(O)CC(O)C[OH2+]: O, 197.4

**OCC(O)CC1CO1**

- OCC(O)CC1C[OH+]1: O, 209.1
- OCC([OH2+])CC1CO1: O, 207.5
- OC(C[OH2+])CC1CO1: O, 207.1

**OCC(O)CCl**

- OC(C[OH2+])CCl: O, 192.0
- OCC([OH2+])CCl: O, 191.6

**OCC(O)CF**

- OC(C[OH2+])CF: O, 191.9
- OCC([OH2+])CF: O, 190.2

**OCC(O)C[SiH3]**

- OCC([OH2+])C[SiH3]: O, 196.4
- OC(C[OH2+])C[SiH3]: O, 194.0

**OCC(O)O**

- OCC(O)[OH2+]: O, 188.2

**OCC(O)S**

- OCC(O)[SH2+]: S, 190.9
- OCC([OH2+])S: O, 189.1
- OC(S)C[OH2+]: O, 187.7

**OCCC(F)F**

- [OH2+]CCC(F)F: O, 187.1